Computed geometry and vibrations (gas phase, Å, at the energy minimum):

O=S(=O)(NCS)c1cccc(Cl)c1, C7H8ClNO2S2

21
O=S(=O)(NCS)c1cccc(Cl)c1
C -1.760 0.440 -0.344
C -0.353 -1.529 -0.129
C -1.883 -1.336 -1.985
H 0.386 -2.080 0.433
H -2.325 -1.731 -2.888
H 0.875 2.202 0.787
C -0.782 -0.288 0.328
C 2.301 0.694 0.515
H 2.004 0.277 -0.451
O 0.562 -0.652 2.495
C -2.300 -0.100 -1.502
N 1.199 1.342 1.212
Cl -3.517 0.778 -2.357
C -0.912 -2.048 -1.293
H -2.101 1.390 0.039
O -0.967 1.320 2.347
S 3.604 1.877 0.135
H 3.922 2.145 1.406
H -0.595 -3.013 -1.660
S -0.033 0.417 1.766
H 2.675 -0.107 1.145

Frequencies (harmonic, cm-1): 20, 41, 73, 126, 142, 157, 195, 236, 275, 296, 314, 328, 381, 427, 441, 477, 506, 580, 592, 621, 682, 696, 761, 799, 806, 823, 911, 916, 939, 1003, 1014, 1054, 1100, 1102, 1106, 1147, 1183, 1208, 1239, 1292, 1330, 1336, 1392, 1440, 1450, 1500, 1507, 1622, 1627, 2706, 3029, 3144, 3199, 3214, 3214, 3220, 3558
Zero-point energy: 3.998 eV
Entropy at 298.15 K (vibrations below 60 cm^-1 counted as 60): 477.8 J/(mol K)
Rotational constants (GHz): 0.820, 0.298, 0.279

O=S(=O)(NCc1ccccc1)c1cccc(Cl)c1, C13H12ClNO2S

30
O=S(=O)(NCc1ccccc1)c1cccc(Cl)c1
H 3.497 0.927 1.090
C 0.746 -1.649 0.202
H -2.460 -2.561 -0.080
H -3.023 0.757 0.776
C -0.503 3.019 0.497
H 0.264 0.807 -1.972
C 2.785 -0.482 -0.362
C 0.178 2.438 -0.564
C 2.735 0.200 0.846
H 3.585 -0.287 -1.062
H -2.198 2.870 1.798
O -3.410 -0.796 -1.426
N -1.664 -1.943 -0.162
H 1.651 0.484 2.680
C -0.354 -2.608 -0.167
C -1.660 2.414 0.979
S -1.985 -0.844 -1.342
C 1.790 -1.403 -0.683
C 0.707 -0.967 1.418
Cl 1.614 3.189 -1.166
H -0.116 -1.143 2.100
O -1.179 -1.107 -2.492
C 1.694 -0.046 1.739
H -0.422 -3.406 0.573
C -1.416 0.671 -0.641
H -0.131 3.934 0.933
H -0.142 -3.055 -1.139
H 1.809 -1.913 -1.637
C -0.268 1.261 -1.151
C -2.125 1.236 0.414

Frequencies (harmonic, cm-1): 29, 40, 51, 61, 87, 140, 180, 191, 197, 244, 279, 326, 328, 345, 396, 408, 424, 439, 451, 471, 511, 532, 575, 593, 627, 660, 679, 692, 709, 760, 784, 799, 819, 859, 882, 916, 927, 930, 988, 996, 1004, 1008, 1015, 1020, 1048, 1073, 1101, 1106, 1109, 1145, 1174, 1183, 1195, 1198, 1241, 1262, 1292, 1317, 1332, 1344, 1368, 1402, 1441, 1448, 1489, 1500, 1501, 1535, 1625, 1629, 1636, 1655, 3050, 3101, 3175, 3178, 3188, 3196, 3197, 3208, 3211, 3218, 3231, 3566
Zero-point energy: 6.214 eV
Entropy at 298.15 K (vibrations below 60 cm^-1 counted as 60): 527.6 J/(mol K)
Rotational constants (GHz): 0.486, 0.353, 0.269

O=S(=O)(NCc1ccccc1)c1cccc(O)c1, C13H13NO3S

31
O=S(=O)(NCc1ccccc1)c1cccc(O)c1
C -1.860 0.043 -0.227
H 1.944 -1.717 -2.052
H -2.410 -1.929 -0.854
H -1.142 2.033 0.125
C 1.718 0.890 1.706
H 0.761 -1.838 -0.085
C -1.366 -0.872 -2.408
H 3.671 1.150 -1.066
H -1.835 0.393 3.102
O 0.198 -0.715 3.766
O -0.590 -2.184 1.913
C 2.939 0.758 -0.375
S -0.213 -0.897 2.410
H -2.859 -1.118 1.262
C -0.647 1.356 -1.851
H -3.248 0.607 1.303
H -0.271 0.407 -3.741
C -2.445 -0.115 1.152
C 2.673 1.395 0.832
C -1.218 1.227 -0.593
H -0.141 2.272 -2.120
O 2.550 -0.986 -1.905
C -1.929 -1.003 -1.141
N -1.450 0.169 2.194
H 3.213 2.295 1.088
H 1.500 1.376 2.645
C -0.719 0.306 -2.763
C 2.255 -0.406 -0.710
C 1.044 -0.271 1.347
H -1.430 -1.690 -3.113
C 1.307 -0.936 0.158

Frequencies (harmonic, cm-1): 21, 40, 54, 63, 91, 162, 183, 196, 234, 253, 301, 326, 328, 335, 370, 408, 424, 444, 462, 473, 511, 534, 546, 589, 604, 627, 664, 694, 705, 709, 758, 797, 803, 861, 864, 886, 913, 921, 928, 989, 992, 1006, 1009, 1015, 1019, 1047, 1076, 1094, 1109, 1116, 1174, 1176, 1188, 1197, 1205, 1240, 1264, 1286, 1315, 1343, 1344, 1357, 1368, 1402, 1442, 1483, 1488, 1499, 1527, 1534, 1635, 1643, 1654, 1655, 3046, 3096, 3174, 3179, 3188, 3193, 3195, 3196, 3206, 3209, 3218, 3568, 3835
Zero-point energy: 6.588 eV
Entropy at 298.15 K (vibrations below 60 cm^-1 counted as 60): 523.2 J/(mol K)
Rotational constants (GHz): 0.521, 0.428, 0.302